## Calculated proton affinities (gas phase, 298.15 K, ±1.8 kJ/mol)

### C=C(C)N(C)C

ion formed: atom; proton affinity (kJ/mol)
C=C(C)[NH+](C)C: N; 932

### C=C(C)NC(C)=O

C=C(C)NC(C)=[OH+]: O; 883

### C=C(C)OC

C=C(C)[OH+]C: O; 773

### C=C(C)OC(C)=O

C=C(C)OC(C)=[OH+]: O; 831

### C=C(C)Oc1ccccc1

C=C(C)[OH+]c1ccccc1: O; 784

### C=C(C)S(C)(=O)=O

C=C(C)S(C)(=O)=[OH+]: O; 817